Calculated positions (Å) and forces (eV/Å, ±0.009), a distorted molecule. Atoms in the order of the SMILES, hydrogens last

O=C(CCO)CCC(=O)c1cccs1:

Energy above the relaxed shape: 6.569 eV

| atom | x (Å) | y (Å) | z (Å) | Fx (eV/Å) | Fy (eV/Å) | Fz (eV/Å) |
| --- | --- | --- | --- | --- | --- | --- |
| O1 | -0.538 | -1.246 | 1.801 | 3.081 | -3.501 | 1.658 |
| C2 | -1.441 | -0.569 | 1.474 | -2.385 | -1.037 | -0.877 |
| C3 | -2.852 | -1.158 | 1.396 | -1.818 | 7.417 | -1.172 |
| C4 | -3.259 | -1.381 | -0.105 | 10.226 | -8.530 | 12.155 |
| O5 | -3.074 | -0.533 | -0.854 | -0.706 | 14.078 | -11.419 |
| C6 | -1.049 | 0.753 | 1.099 | -3.745 | 4.337 | 3.310 |
| C7 | 0.301 | 1.043 | 0.795 | 2.307 | 3.108 | -3.129 |
| C8 | 0.622 | 0.439 | -0.520 | -3.983 | -0.669 | -4.349 |
| O9 | -0.337 | 0.034 | -1.309 | 2.829 | 0.936 | 2.589 |
| C10 | 1.929 | 0.481 | -1.063 | 2.595 | -1.649 | -0.473 |
| C11 | 3.077 | 0.776 | -0.363 | 2.218 | 1.196 | -1.102 |
| C12 | 4.322 | 0.643 | -1.198 | -2.154 | 0.953 | 4.318 |
| C13 | 4.041 | 0.032 | -2.304 | 2.237 | -2.200 | -5.958 |
| S14 | 2.424 | -0.343 | -2.645 | -1.266 | 1.149 | 1.668 |
| H15 | -3.002 | -1.843 | 2.147 | -0.398 | -1.892 | 1.206 |
| H16 | -3.591 | -0.157 | 1.576 | 1.658 | -2.327 | 0.383 |
| H17 | -3.998 | -1.864 | -0.143 | -11.912 | -5.631 | -0.350 |
| H18 | -2.618 | -2.231 | -0.202 | 1.545 | -1.557 | -0.988 |
| H19 | -2.291 | -0.198 | -1.233 | 1.927 | -0.317 | 0.145 |
| H20 | -1.763 | 1.232 | 0.477 | -0.465 | 0.363 | -0.963 |
| H21 | -1.206 | 1.381 | 2.068 | -0.267 | -1.026 | -1.024 |
| H22 | 1.011 | 0.624 | 1.420 | 1.188 | -0.357 | 1.910 |
| H23 | 0.505 | 2.268 | 0.646 | -0.488 | -3.250 | 0.588 |
| H24 | 3.223 | 1.242 | 0.628 | -0.779 | -0.424 | -0.570 |
| H25 | 5.276 | 0.915 | -0.832 | 0.692 | 0.206 | 0.129 |
| H26 | 4.846 | -0.231 | -3.175 | -2.138 | 0.624 | 2.314 |

Bond to hydrogen, length, relaxed length, force on H away from its neighbour:
C3–H15 1.027 1.090 2.201
C3–H16 1.257 1.090 -2.773
C4–H17 0.884 1.088 13.055
C4–H18 1.069 1.093 2.254
O5–H19 0.932 0.966 1.446
C6–H20 1.061 1.088 1.041
C6–H21 1.165 1.093 -1.368
C7–H22 1.035 1.089 2.114
C7–H23 1.251 1.093 -3.333
C11–H24 1.105 1.079 -0.793
C12–H25 1.057 1.078 0.722
C13–H26 1.215 1.078 -3.211